**Computed enthalpies of isomers (gas phase, 298.15 K, machine-learned potential, ±0.3 kcal/mol)**

C4H5N3O3:

isomer: ΔH relative to the lowest isomer listed (kcal/mol)
- O/N=C/OCc1ncon1: 0.0
- O/N=C\OCc1ncon1: 2.1

C13H17F3N4OS:

- CN(C)[C@@H]1C[C@@H](SCC(=O)c2ncccn2)N(C(F)(F)F)C1: 0.0
- CN(C)[C@@H]1C[C@H](SCC(=O)c2ncccn2)N(C(F)(F)F)C1: 0.8

C14H16N2O3:

- C[C@@H](c1cccc(C=O)c1)c1nonc1[C@@H](C)CO: 0.0
- C[C@@H](c1cccc(C=O)c1)c1nonc1[C@H](C)CO: 0.2